Enthalpies of isomers, computed (gas phase, 298.15 K)

C12H16BrN5O3S (±4 kJ/mol):

isomer	relative enthalpy (kJ/mol)
CS(=O)(=O)[C@H]1C[C@@H](O[C@H](Br)/C=N\c2ccnnc2)N1/C=C/N	0
C[C@H]1CC[C@](C#Cc2ncns2)(OC[N+](=O)[O-])[C@@H](NN)[C@H]1Br	157

C12H13ClO (±3 kJ/mol):

isomer	relative enthalpy (kJ/mol)
C[C@H]1CC[C@H](c2ccc(Cl)cc2)C1=O	0
Cc1ccc([C@H]2CC[C@@H](Cl)C2=O)cc1	5
O=C(/C=C/CCl)CCc1ccccc1	69
C=CCCC(=O)Cc1ccc(Cl)cc1	74
O=C(/C=C/CCc1ccccc1)CCl	76
O=C(Cc1ccc(Cl)cc1)CC1CC1	101
C=C[C@H](CCl)O/C=C\c1ccccc1	157
CC#CCC[C@H](Cl)Oc1ccccc1	184
C#CC[C@H](CO)Cc1ccc(Cl)cc1	186
CC#C[C@H](Cl)Cc1ccc(OC)cc1	209
C#CC[C@H](Cl)Cc1ccc(OC)cc1	211
C#C[C@H](Cl)CCc1ccc(OC)cc1	225

C10H16O (±2 kJ/mol):

isomer	relative enthalpy (kJ/mol)
CO[C@@H]1C=C[C@H](C(C)C)C=C1	0
CC[C@@H]1C=C[C@H](COC)C=C1	5
CC(=O)[C@H]1[C@H]2[C@@H]1[C@H]2C(C)(C)C	72

C5H7ClO (±0.7 kJ/mol):

isomer	relative enthalpy (kJ/mol)
C=CCO/C=C\Cl	0
C=CCO/C=C/Cl	1

C11H21O2PS (±3 kJ/mol):

isomer	relative enthalpy (kJ/mol)
CCO[C@]12CC[C@@H](P(C)C)[C@H]1OCSC2	0
COC[P@](C)[C@]12CCCO[C@H]1CCCS2	19

C4H5N3OS (±1.7 kJ/mol):

isomer	relative enthalpy (kJ/mol)
CC(=O)Nc1ncsn1	0
CC(=O)Nc1csnn1	83
CC(=O)Nc1cnns1	101
CSc1n[nH]c(C=O)n1	107
C=C[C@H](O)c1nnns1	256
Cc1nnsc1/C=N\O	275